# Bond dissociation enthalpies (computed, isolated molecules, 298.15 K, ±0.5 kcal/mol)

## COCCCCCC(F)(F)F

bond	radicals formed	bond dissociation enthalpy (kcal/mol)
C-O	methyl radical, [CH3] + [O]CCCCCC(F)(F)F	83.7
C-O	methoxy radical, C[O] + [CH2]CCCCC(F)(F)F	86.2
C-C	[CH2]OC + [CH2]CCCC(F)(F)F	86.7
C-C	[CH2]COC + [CH2]CCC(F)(F)F	90.4
C-C	[CH2]CCOC + [CH2]CC(F)(F)F	90.4
C-C	[CH2]CCCOC + [CH2]C(F)(F)F	93.3
C-C	[CH2]CCCCOC + F[C](F)F	102.1
C-F	COCCCCC[C](F)F + fluorine atom, [F]	128.0
C-H	[CH2]OCCCCCC(F)(F)F + hydrogen atom, [H]	96.7
C-H	CO[CH]CCCCC(F)(F)F + hydrogen atom, [H]	95.0
C-H	COC[CH]CCCC(F)(F)F + hydrogen atom, [H]	100.1
C-H	COCC[CH]CCC(F)(F)F + hydrogen atom, [H]	99.4
C-H	COCCC[CH]CC(F)(F)F + hydrogen atom, [H]	99.9
C-H	COCCCC[CH]C(F)(F)F + hydrogen atom, [H]	102.3

## COc1cc(OC(C)=O)co1

bond	radicals formed	bond dissociation enthalpy (kcal/mol)
C-O	methyl radical, [CH3] + CC(=O)Oc1coc([O])c1	45.7
C-O	methoxy radical, C[O] + CC(=O)Oc1c[c]oc1	109.3
C-O	COc1c[c]co1 + CC([O])=O	104.4
C-O	COc1cc([O])co1 + acetyl radical, C[C]=O	68.4
C-C	COc1cc(O[C]=O)co1 + methyl radical, [CH3]	95.2
C-H	[CH2]Oc1cc(OC(C)=O)co1 + hydrogen atom, [H]	99.1
C-H	COc1[c]c(OC(C)=O)co1 + hydrogen atom, [H]	122.0
C-H	[CH2]C(=O)Oc1coc(OC)c1 + hydrogen atom, [H]	98.0
C-H	COc1cc(OC(C)=O)[c]o1 + hydrogen atom, [H]	122.0

## CC(=O)OCC=CCCc1ccccc1

bond	radicals formed	bond dissociation enthalpy (kcal/mol)
C-C	methyl radical, [CH3] + O=[C]OCC=CCCc1ccccc1	94.3
C-O	acetyl radical, C[C]=O + [O]CC=CCCc1ccccc1	101.8
C-O	CC([O])=O + [CH2]C=CCCc1ccccc1	75.8
C-C	[CH2]OC(C)=O + [CH]=CCCc1ccccc1	102.3
C-C	[CH]=CCOC(C)=O + [CH2]Cc1ccccc1	104.0
C-C	[CH2]C=CCOC(C)=O + benzyl radical, [CH2]c1ccccc1	65.0
C-C	[CH2]CC=CCOC(C)=O + phenyl radical, [c]1ccccc1	105.2
C-H	[CH2]C(=O)OCC=CCCc1ccccc1 + hydrogen atom, [H]	99.9
C-H	CC(=O)O[CH]C=CCCc1ccccc1 + hydrogen atom, [H]	85.6
C-H	CC(=O)OC[C]=CCCc1ccccc1 + hydrogen atom, [H]	110.3
C-H	CC(=O)OCC=[C]CCc1ccccc1 + hydrogen atom, [H]	109.0
C-H	CC(=O)OCC=C[CH]Cc1ccccc1 + hydrogen atom, [H]	87.8
C-H	CC(=O)OCC=CC[CH]c1ccccc1 + hydrogen atom, [H]	89.5
C-H	CC(=O)OCC=CCCc1[c]cccc1 + hydrogen atom, [H]	112.3
C-H	CC(=O)OCC=CCCc1c[c]ccc1 + hydrogen atom, [H]	112.4
C-H	CC(=O)OCC=CCCc1cc[c]cc1 + hydrogen atom, [H]	112.7

## C#CC=CN(C)C

bond	radicals formed	bond dissociation enthalpy (kcal/mol)
C-C	[C]#C + [CH]=CN(C)C	140.8
C-N	[CH]=CC#C + C[N]C	99.5
C-N	C#CC=C[N]C + methyl radical, [CH3]	65.0
C-H	[C]#CC=CN(C)C + hydrogen atom, [H]	118.3
C-H	C#C[C]=CN(C)C + hydrogen atom, [H]	102.6
C-H	C#CC=[C]N(C)C + hydrogen atom, [H]	106.5
C-H	C#CC=CN([CH2])C + hydrogen atom, [H]	90.6

## O=C(OC(F)(F)F)C1CC1

bond	radicals formed	bond dissociation enthalpy (kcal/mol)
C-O	O=[C]C1CC1 + [O]C(F)(F)F	104.0
C-O	[O]C(=O)C1CC1 + F[C](F)F	99.3
C-F	O=C(O[C](F)F)C1CC1 + fluorine atom, [F]	127.1
C-C	O=[C]OC(F)(F)F + [CH]1CC1	105.6
C-H	O=C(OC(F)(F)F)[C]1CC1 + hydrogen atom, [H]	108.5
C-H	O=C(OC(F)(F)F)C1[CH]C1 + hydrogen atom, [H]	109.9